## Calculated reaction enthalpies from bond strengths (gas phase, 298.15 K, bond dissociation enthalpies in kJ/mol, ±2 kJ/mol)

NC(=O)CC(=O)c1cccc(C(F)(F)F)c1 + chloromethane, CCl → CNC(=O)CC(=O)c1cccc(C(F)(F)F)c1 + hydrogen chloride, Cl; broken N-H in NC(=O)CC(=O)c1cccc(C(F)(F)F)c1 478, C-Cl in chloromethane, CCl 350; formed N-C in CNC(=O)CC(=O)c1cccc(C(F)(F)F)c1 405, H-Cl in hydrogen chloride, Cl 431; ΔH 828 - 836 = -8 kJ/mol

COC(=O)C=CCN + water, O → NCC=CC(=O)OCO + hydrogen, [H][H]; broken C-H in COC(=O)C=CCN 414, O-H in water, O 496; formed C-O in NCC=CC(=O)OCO 420, H-H in hydrogen, [H][H] 435; ΔH 910 - 855 = 55 kJ/mol

O=[N+]([O-])c1nccc(Br)n1 + chloromethane, CCl → bromomethane, CBr + O=[N+]([O-])c1nccc(Cl)n1; broken Br-C in O=[N+]([O-])c1nccc(Br)n1 321, C-Cl in chloromethane, CCl 350; formed Br-C in bromomethane, CBr 294, C-Cl in O=[N+]([O-])c1nccc(Cl)n1 386; ΔH 671 - 680 = -9 kJ/mol

C=CCCC(N=O)NC(C)=O + chloromethane, CCl → CCCC(N=O)NC(C)=O + vinyl chloride, C=CCl; broken C-C in C=CCCC(N=O)NC(C)=O 420, C-Cl in chloromethane, CCl 350; formed C-C in CCCC(N=O)NC(C)=O 377, C-Cl in vinyl chloride, C=CCl 396; ΔH 770 - 773 = -3 kJ/mol